Calculated bond strengths (gas phase, 298.15 K, some bonds left out, machine-learned potential, ±0.5 kcal/mol)

CC(O)(C#N)S(C)(=O)=O

bond: radicals formed; bond dissociation enthalpy (kcal/mol)
C-C: C[C](O)S(C)(=O)=O + [C]#N; 105.8
C-H: [CH2]S(=O)(=O)C(C)(O)C#N + [H]; 105.3
C-H: [CH2]C(O)(C#N)S(C)(=O)=O + [H]; 104.1
C-O: C[C](C#N)S(C)(=O)=O + [OH]; 87.3
C-C: [CH3] + CS(=O)(=O)[C](O)C#N; 80.7
C-S: CC(O)(C#N)[S](=O)=O + [CH3]; 73.0
C-S: C[C](O)C#N + C[S](=O)=O; 54.9

CC(O)(C#N)[N+](=O)[O-]

O-H: CC([O])(C#N)[N+](=O)[O-] + [H]; 112.1
C-H: [CH2]C(O)(C#N)[N+](=O)[O-] + [H]; 104.4
C-C: C[C](O)[N+](=O)[O-] + [C]#N; 95.1
C-O: C[C](C#N)[N+](=O)[O-] + [OH]; 87.4
C-C: [CH3] + N#C[C](O)[N+](=O)[O-]; 78.0
C-N: C[C](O)C#N + O=[N+][O-]; 44.1